Isomers (calculated, gas phase, 298.15 K)

C5H12N4Si (±1.9 kJ/mol)

isomer: relative enthalpy (kJ/mol)
C[Si](C)(C)n1cc(N)nn1: 0.0
C[Si](C)(C)Cc1nnn[nH]1: 81.4

C6H10O4S (±0.9 kJ/mol)

CS(=O)(=O)[C@@H]1C[C@@H](C=O)CO1: 0.0
CS(=O)(=O)[C@@H]1C[C@H](C=O)CO1: 4.3

C18H23NO (±1.3 kJ/mol)

CO[C@@H]1CC[C@H](N)[C@@]1(C)Cc1ccc2ccccc2c1: 0.0
CO[C@@H]1CC[C@@H](N)[C@]1(C)Cc1ccc2ccccc2c1: 1.2
CO[C@@H]1CC[C@H](N)[C@]1(C)Cc1ccc2ccccc2c1: 3.7
CO[C@@H]1CC[C@@H](N)[C@@]1(C)Cc1ccc2ccccc2c1: 8.2

C9H12N2O2 (±1 kJ/mol)

C#C[C@@]1(C(C)=O)CNC[C@H]1C(N)=O: 0.0
C#C[C@@]1(C(C)=O)CNC[C@@H]1C(N)=O: 6.6

C7H15BrN2 (±0.8 kJ/mol)

CN(C)[C@@H]1CCC[C@@H](Br)N1: 0.0
CN(C)[C@@H]1CCC[C@H](Br)N1: 23.7

C12H14N2O2S (±3 kJ/mol)

CNc1cc(C)cc2cccc(S(N)(=O)=O)c12: 0.0
CC(C)(C)c1cc[nH]c1OC(=O)c1nccs1: 26.6
CN(C)c1ccc2ccc(S(C)(=O)=O)cc2n1: 33.3
CN(C)c1cc2cc(S(C)(=O)=O)ccc2cn1: 46.6
CC(C)c1c(S(C)(=O)=O)cnc2cnccc12: 60.0
c1cc2cc(OC[C@@H]3OCCCS3)ncc2[nH]1: 71.2
CN(/C=C/c1ccc(C#N)cc1)CS(C)(=O)=O: 126.0
CC(C)c1ccc(OCc2nnco2)cc1S: 130.2

C13H23N (±3 kJ/mol)

C#C[C@@H]1C[C@@H](C(C)(C)C)CC[C@@H]1CN: 0.0
C=C[C@@H](N/C=C/C(C)(C)C)C1CCC1: 52.4
C#C[C@@H]1CC[C@@H](N(C)C)[C@H](C(C)C)C1: 54.6
C=C[C@@H](N/C=C/C1CCC1)C(C)(C)C: 57.0
C=C[C@@H](C[C@H](C=C)N(C)C)C1CCC1: 114.4

C3H6ClNS (±0.7 kJ/mol)

S/C=N/CCCl: 0.0
S/C=N\CCCl: 0.5